**Acidities (computed, gas phase, 298.15 K, from a machine-learned potential, ±2 kJ/mol)**

N#CC1CCC(=O)C(C(=O)O)C1

{"ion_formed": "N#CC1CCC(=O)[C-](C(=O)O)C1", "atom": "C", "deprotonation_enthalpy_kj_per_mol": 1341.7}
{"ion_formed": "N#CC1CCC(=O)C(C(=O)[O-])C1", "atom": "O", "deprotonation_enthalpy_kj_per_mol": 1364.7}
{"ion_formed": "N#CC1C[CH-]C(=O)C(C(=O)O)C1", "atom": "C", "deprotonation_enthalpy_kj_per_mol": 1477.7}
{"ion_formed": "N#C[C-]1CCC(=O)C(C(=O)O)C1", "atom": "C", "deprotonation_enthalpy_kj_per_mol": 1480.8}

N#CC1CCC(=O)C(C(N)=O)C1

{"ion_formed": "N#CC1CCC(=O)[C-](C(N)=O)C1", "atom": "C", "deprotonation_enthalpy_kj_per_mol": 1383.7}
{"ion_formed": "N#CC1C[CH-]C(=O)C(C(N)=O)C1", "atom": "C", "deprotonation_enthalpy_kj_per_mol": 1427.5}
{"ion_formed": "N#CC1CCC(=O)C(C([NH-])=O)C1", "atom": "N", "deprotonation_enthalpy_kj_per_mol": 1439.5}
{"ion_formed": "N#C[C-]1CCC(=O)C(C(N)=O)C1", "atom": "C", "deprotonation_enthalpy_kj_per_mol": 1504.8}

N#CC1CCC(=O)C(Cc2ccccc2)C1

{"ion_formed": "N#CC1CCC(=O)[C-](Cc2ccccc2)C1", "atom": "C", "deprotonation_enthalpy_kj_per_mol": 1464.8}
{"ion_formed": "N#CC1C[CH-]C(=O)C(Cc2ccccc2)C1", "atom": "C", "deprotonation_enthalpy_kj_per_mol": 1484.5}
{"ion_formed": "N#C[C-]1CCC(=O)C(Cc2ccccc2)C1", "atom": "C", "deprotonation_enthalpy_kj_per_mol": 1526.2}

N#CC1CCC(=O)C(Cl)C1

{"ion_formed": "N#CC1CCC(=O)[C-](Cl)C1", "atom": "C", "deprotonation_enthalpy_kj_per_mol": 1453.4}
{"ion_formed": "N#CC1C[CH-]C(=O)C(Cl)C1", "atom": "C", "deprotonation_enthalpy_kj_per_mol": 1459.2}
{"ion_formed": "N#C[C-]1CCC(=O)C(Cl)C1", "atom": "C", "deprotonation_enthalpy_kj_per_mol": 1500.3}

N#CC1CCC(=O)C(F)C1

{"ion_formed": "N#CC1C[CH-]C(=O)C(F)C1", "atom": "C", "deprotonation_enthalpy_kj_per_mol": 1472.7}
{"ion_formed": "N#CC1CCC(=O)[C-](F)C1", "atom": "C", "deprotonation_enthalpy_kj_per_mol": 1480.6}
{"ion_formed": "N#C[C-]1CCC(=O)C(F)C1", "atom": "C", "deprotonation_enthalpy_kj_per_mol": 1505.2}

N#CC1CCC(=O)C(N)C1

{"ion_formed": "N#CC1C[CH-]C(=O)C(N)C1", "atom": "C", "deprotonation_enthalpy_kj_per_mol": 1480.7}
{"ion_formed": "N#CC1CCC(=O)[C-](N)C1", "atom": "C", "deprotonation_enthalpy_kj_per_mol": 1480.9}
{"ion_formed": "N#C[C-]1CCC(=O)C(N)C1", "atom": "C", "deprotonation_enthalpy_kj_per_mol": 1522.3}
{"ion_formed": "N#CC1CCC(=O)C([NH-])C1", "atom": "N", "deprotonation_enthalpy_kj_per_mol": 1551.2}